# Reaction enthalpies from bond strengths (computed, gas phase, 298.15 K, bond dissociation enthalpies in kJ/mol, from a machine-learned potential, ±1.7 kJ/mol)

OCCOO + hydrogen, [H][H] -> CCOO + water, O
Broken: C-O in OCCOO 401, H-H in hydrogen, [H][H] 435
Formed: C-H in CCOO 429, O-H in water, O 496
ΔH = 836 - 925 = -89 kJ/mol